# Enthalpies of isomers (calculated, gas phase, 298.15 K)

## C8H6BrF (±0.02 eV)

isomer: relative enthalpy (eV)
- Fc1ccc(/C=C/Br)cc1: 0.000
- F/C=C\c1cccc(Br)c1: 0.026

## C7H9Br (±0.016 eV)

- C=C(C)C(=C)/C=C/Br: 0.000
- C#C[C@@H]1CC[C@@H](Br)C1: 0.039
- C#C[C@@H]1CCC[C@H]1Br: 0.057
- C=CC/C=C/C(=C)Br: 0.111
- C=C(C)[C@@H]1C=C(Br)C1: 0.380
- C=C/C=C/[C@@H]1C[C@H]1Br: 0.402

## C7H9N3O (±0.009 eV)

- CNc1cncc(/C=N/O)c1: 0.000
- CNc1cncc(/C=N\O)c1: 0.088

## C11H16F3N3O3 (±0.013 eV)

- CONc1coc(C(F)(F)F)c1O[C@@H]1CCC[C@@H]1NN: 0.000
- CONc1coc(C(F)(F)F)c1O[C@@H]1CCC[C@H]1NN: 0.106

## C5H8N2 (±0.007 eV)

- C[C@@H]1C[N@@]1CC#N: 0.000
- C[C@@H]1C[N@]1CC#N: 0.146

## C11H16ClF4NOS (±0.013 eV)

- CN[C@@]1(OC(F)(F)F)CS[C@@]2(Cl)C[C@@H](C)[C@@H](F)C[C@H]12: 0.000
- CN[C@@]1(OC(F)(F)F)CS[C@@]2(Cl)C[C@@H](C)[C@H](F)C[C@H]12: 0.058
- CN[C@@]1(OC(F)(F)F)CS[C@@]2(Cl)C[C@@H](C)[C@H](F)C[C@@H]12: 0.135
- CN[C@@]1(OC(F)(F)F)CS[C@]2(Cl)C[C@@H](C)[C@@H](F)C[C@H]21: 0.208

## C15H25NOS (±0.03 eV)

- O=C(NC1C[C@@H]2CCCC[C@H]2C1)[C@@H]1CCCSC1: 0.000
- O=C(NC1CCCC1)[C@@H]1CC[C@@H]2CCCCS[C@H]21: 0.292
- O=C(C[C@@H]1CCCSC1)[C@H]1CC[C@@H]2CCNC[C@H]21: 0.918
- CN1CC[C@@H](C(=O)[C@@H]2CCS[C@@H]3CCCC[C@H]32)C1: 0.938
- C1CS[C@@H]2CC[C@H](CN3CC[C@@H]4OCC[C@@H]43)[C@@H]2C1: 1.404
- OC[C@@H](C#C[C@H]1CCCSCC1)N1CCCCC1: 3.043

## C8H16OS (±0.02 eV)

- CCSC(=O)CC(C)(C)C: 0.000
- CSCCCCCC(C)=O: 0.516
- CCC(=S)OCC(C)(C)C: 0.533
- CC(C)(C)C[C@@H](S)CC=O: 0.611
- CCCOC(=S)CC(C)C: 0.626
- CSC[C@@H](CC=O)C(C)C: 0.704
- CSC[C@@H](C=O)C(C)(C)C: 0.720
- CCCC[C@@H](C=O)CSC: 0.817